Geometry and vibrations (computed, gas phase, Å, at the energy minimum)

OB(O)/C=N/Cc1cccs1, C6H8BNO2S

Harmonic vibrations (cm^-1): 16, 34, 57, 144, 149, 201, 263, 322, 379, 428, 484, 549, 562, 573, 630, 666, 686, 700, 710, 766, 837, 852, 871, 913, 944, 1012, 1028, 1046, 1067, 1076, 1099, 1192, 1228, 1278, 1311, 1356, 1400, 1417, 1477, 1485, 1488, 1583, 1677, 3000, 3016, 3064, 3207, 3225, 3254, 3772, 3856
Zero-point energy: 373 kJ/mol
Entropy at 298.15 K (vibrations below 60 cm^-1 counted as 60): 434.5 J/(mol K)
Rotational constants (GHz): 2.379, 0.411, 0.382

19
C6H8BNO2S
C 0.24 -0.29 1.42
O -1.04 1.66 -3.94
H -0.98 -2.68 3.42
C 0.22 1.05 0.74
H 1.48 0.28 -2.63
H -1.62 -0.28 2.51
C -0.43 1.36 -1.49
H -0.74 1.54 0.96
H -0.76 1.50 -4.84
C -0.36 -2.10 2.75
C -0.71 -0.81 2.26
H -1.34 1.84 -1.11
B -0.15 1.18 -3.03
H 1.02 1.68 1.13
S 1.55 -1.38 1.22
H 1.34 -3.46 2.46
N 0.45 0.90 -0.69
C 0.84 -2.53 2.27
O 0.98 0.54 -3.42

CN(C)[C@@H](NO)C(=O)[C@@]1(N)C[C@H]1C(=O)OC(F)(F)F, C9H14F3N3O4

Harmonic vibrations (cm^-1): 26, 36, 46, 62, 74, 92, 122, 132, 156, 170, 198, 215, 239, 244, 264, 269, 284, 312, 342, 371, 378, 386, 398, 420, 440, 463, 501, 542, 578, 594, 622, 633, 662, 680, 700, 771, 827, 842, 848, 864, 876, 902, 922, 949, 983, 988, 1033, 1067, 1076, 1094, 1109, 1123, 1130, 1146, 1188, 1198, 1213, 1257, 1265, 1268, 1291, 1303, 1326, 1331, 1364, 1377, 1410, 1412, 1450, 1478, 1481, 1489, 1495, 1504, 1513, 1529, 1674, 1733, 1840, 2993, 3014, 3025, 3088, 3098, 3120, 3130, 3158, 3199, 3261, 3466, 3470, 3573, 3698
Zero-point energy: 663 kJ/mol
Entropy at 298.15 K (vibrations below 60 cm^-1 counted as 60): 590.6 J/(mol K)
Rotational constants (GHz): 0.665, 0.236, 0.211

33
C9H14F3N3O4
C -0.38 1.51 -2.27
H -0.00 -1.50 2.63
C -1.54 -0.76 -1.77
H 1.79 -1.84 0.34
N 2.44 -0.37 1.39
F -0.64 -2.59 -4.56
F -2.34 -2.99 -3.31
H -0.89 -0.98 1.19
H 1.44 0.18 3.83
H 1.31 1.87 3.32
H -2.39 1.18 -1.39
C -1.12 -2.48 -3.33
H -0.70 2.18 0.99
C 0.77 0.93 3.40
H 1.78 1.52 1.10
H -0.08 1.07 4.07
F -0.36 -3.18 -2.51
C 0.72 0.34 -0.30
C -0.30 1.32 -0.78
O 1.08 -0.58 -1.02
O -1.97 -1.52 -0.96
O 2.08 -1.74 1.26
C -1.44 0.71 -1.60
N 0.27 0.54 2.09
N -0.66 2.46 0.02
H 0.33 0.96 -2.86
H 3.18 -0.20 0.72
C 1.32 0.52 1.10
O -1.12 -1.14 -3.03
H -0.64 2.51 -2.60
H 0.03 3.19 -0.08
C -0.54 -0.67 2.18
H -1.42 -0.44 2.78

Fc1ccc(C/N=C/c2ccco2)cc1, C12H10FNO

Harmonic vibrations (cm^-1): 13, 28, 44, 108, 134, 138, 222, 300, 321, 340, 398, 422, 424, 472, 500, 579, 609, 644, 664, 714, 758, 762, 803, 830, 837, 843, 863, 893, 900, 950, 964, 975, 980, 1019, 1030, 1035, 1060, 1110, 1116, 1176, 1180, 1228, 1237, 1250, 1263, 1270, 1317, 1324, 1366, 1393, 1436, 1450, 1493, 1525, 1552, 1627, 1646, 1660, 1701, 2988, 3035, 3053, 3180, 3199, 3215, 3216, 3262, 3276, 3292
Zero-point energy: 506 kJ/mol
Entropy at 298.15 K (vibrations below 60 cm^-1 counted as 60): 468.2 J/(mol K)
Rotational constants (GHz): 1.716, 0.212, 0.203

25
C12H10FNO
H -1.86 0.85 1.55
C 1.07 0.20 1.43
C 3.41 -2.57 1.98
H -0.58 1.95 1.04
O 3.30 -0.34 2.07
H 1.27 -2.79 1.33
C -1.04 0.97 0.85
H 3.80 -3.57 2.04
C 2.08 -0.81 1.68
H -1.96 -1.18 -0.53
C 2.10 -2.17 1.61
C -1.58 0.93 -0.56
N -0.11 -0.12 1.07
H -1.30 3.03 -0.91
H -2.89 -1.23 -2.85
C 4.10 -1.42 2.25
H -2.22 2.97 -3.22
C -2.03 -0.27 -1.11
H 5.10 -1.22 2.56
H 1.38 1.24 1.57
C -2.54 -0.31 -2.40
F -3.09 0.83 -4.38
C -1.65 2.09 -1.32
C -2.60 0.87 -3.13
C -2.17 2.07 -2.62